**Bonds broken and formed, computed (gas phase, 298.15 K, bond dissociation enthalpies in kJ/mol, ±2 kJ/mol)**

O=CCC(=O)NCS + F → O=CF + CC(=O)NCS; broken C-C in O=CCC(=O)NCS 334.8, F-H in F 570.3; formed C-F in O=CF 504.0, C-H in CC(=O)NCS 411.3; ΔH 905.1 - 915.3 = -10.2 kJ/mol

CN(C)c1ncccc1C(F)(F)F + N → CN(C)N + FC(F)(F)c1cccnc1; broken N-C in CN(C)c1ncccc1C(F)(F)F 381.6, N-H in N 448.6; formed N-N in CN(C)N 260.9, C-H in FC(F)(F)c1cccnc1 452.0; ΔH 830.2 - 712.9 = 117.3 kJ/mol